Tautomers, calculated (isolated molecules, 298.15 K, from a machine-learned potential, ±1.4 kJ/mol)

tautomer A: tautomer B, ΔH (A to B) (kJ/mol), ΔG (A to B) (kJ/mol)
CN=CCC(=O)OC: CNC=CC(=O)OC, -23.3, -21.9
CN=CCC(N)=O: CN=CCC(=N)O, 56.8, 55.9
CN=CCC(N)=O: CN=CC=C(N)O, 29.1, 33.1
CN=CCC(N)=O: CNC=CC(=N)O, 47.1, 47.4
CN=CCC(N)=O: CNC=CC(N)=O, -1.0, -3.1
CN=CCC=O: CNC=CC=O, -35.2, -32.4
CN=CCC=O: CN=CC=CO, -19.2, -12.9